Computed geometry and vibrations (isolated molecules, Å, at the energy minimum)

O=C(NC1CCC1)[C@H]1NC[C@@H]2CC[C@H]2S1, C11H18N2OS

Harmonic vibrations (cm^-1): 33, 37, 58, 100, 129, 144, 183, 212, 234, 252, 302, 330, 349, 388, 404, 440, 455, 490, 491, 585, 606, 634, 697, 729, 763, 784, 792, 808, 839, 896, 911, 923, 933, 943, 957, 959, 994, 999, 1022, 1051, 1064, 1094, 1117, 1138, 1155, 1164, 1176, 1203, 1204, 1212, 1239, 1240, 1257, 1258, 1259, 1264, 1274, 1283, 1286, 1290, 1311, 1328, 1358, 1368, 1413, 1421, 1480, 1489, 1491, 1493, 1504, 1509, 1519, 1568, 1749, 3009, 3019, 3042, 3046, 3063, 3070, 3073, 3079, 3080, 3084, 3096, 3128, 3131, 3141, 3149, 3157, 3545, 3634
Zero-point energy: 751 kJ/mol
Entropy at 298.15 K (vibrations below 60 cm^-1 counted as 60): 498.3 J/(mol K)
Rotational constants (GHz): 1.633, 0.249, 0.230

33
O=C(NC1CCC1)[C@H]1NC[C@@H]2CC[C@H]2S1
N 0.562 -0.044 1.815
H -2.094 -1.724 1.711
H 0.223 -1.357 -1.770
C 2.815 1.189 -3.966
H 3.405 2.095 -3.867
C -1.637 0.038 2.843
S -1.692 -0.062 0.064
O 1.615 1.074 -0.365
H -1.687 1.116 2.673
H 1.232 1.953 -2.667
H 0.560 1.389 -4.221
H -0.133 -1.450 3.192
H 3.708 -0.770 -3.224
H 0.092 -1.601 0.549
H -3.224 0.290 4.443
H -2.788 -1.390 4.051
H 1.289 -0.914 -3.696
C 0.075 -0.509 0.562
H 0.292 0.123 3.861
C -3.658 -0.379 2.305
C 1.347 1.245 -3.483
N 0.889 -0.606 -1.716
H -4.450 -1.108 2.154
H -4.019 0.621 2.069
H 0.809 0.934 1.744
C -0.197 -0.371 3.022
C -2.295 -0.649 1.649
H 2.888 0.823 -4.990
H 3.389 0.472 -1.984
C 3.070 0.063 -2.938
C -2.882 -0.378 3.657
C 1.548 -0.183 -2.932
C 0.949 0.070 -0.547

C=C(/C=C/C(F)F)[Si](C)(C)C, C8H14F2Si

Harmonic vibrations (cm^-1): 37, 46, 79, 88, 123, 138, 160, 171, 172, 196, 215, 218, 225, 261, 353, 397, 405, 528, 554, 560, 632, 680, 682, 701, 705, 711, 772, 780, 863, 866, 871, 875, 957, 997, 999, 1079, 1098, 1173, 1265, 1287, 1294, 1294, 1300, 1332, 1371, 1409, 1450, 1457, 1461, 1462, 1470, 1471, 1479, 1621, 1703, 3029, 3030, 3031, 3100, 3109, 3110, 3111, 3112, 3116, 3120, 3121, 3123, 3195, 3220
Zero-point energy: 526 kJ/mol
Entropy at 298.15 K (vibrations below 60 cm^-1 counted as 60): 505.9 J/(mol K)
Rotational constants (GHz): 1.538, 0.447, 0.418

25
C=C(/C=C/C(F)F)[Si](C)(C)C
C -2.083 -2.952 -0.079
H -1.056 2.801 -0.651
H 0.960 3.185 0.709
Si 0.943 0.769 0.117
C -1.547 1.838 -0.631
H 1.651 -1.302 -1.094
C 1.212 0.141 1.856
H 1.396 2.950 -0.987
H 2.989 -0.175 -0.885
H 0.653 0.742 2.574
C -0.891 0.705 -0.315
H -0.169 -1.955 0.222
F -1.604 -3.877 -0.958
C -1.200 -1.763 -0.044
F -2.103 -3.565 1.139
H -3.110 -2.720 -0.358
H 2.270 0.206 2.119
H 0.902 -0.896 1.982
C -1.663 -0.540 -0.323
H 2.567 2.607 0.281
H 1.768 0.122 -2.122
H -2.603 1.826 -0.881
C 1.510 2.544 0.018
C 1.923 -0.247 -1.107
H -2.716 -0.443 -0.583

C=C(/C=C\C(F)F)[Si](C)(C)C, C8H14F2Si

Harmonic vibrations (cm^-1): 24, 33, 57, 112, 136, 140, 154, 165, 181, 188, 205, 222, 226, 301, 348, 381, 432, 500, 561, 613, 642, 678, 686, 703, 706, 763, 778, 782, 818, 864, 866, 875, 948, 972, 1002, 1072, 1099, 1142, 1198, 1242, 1289, 1289, 1296, 1364, 1385, 1443, 1458, 1460, 1462, 1466, 1470, 1473, 1479, 1634, 1687, 3027, 3028, 3029, 3108, 3110, 3112, 3112, 3115, 3116, 3123, 3128, 3141, 3189, 3213
Zero-point energy: 526 kJ/mol
Entropy at 298.15 K (vibrations below 60 cm^-1 counted as 60): 504.2 J/(mol K)
Rotational constants (GHz): 1.671, 0.448, 0.429

25
C=C(/C=C\C(F)F)[Si](C)(C)C
H 0.483 0.299 -2.497
C 0.592 -2.548 -0.930
H -2.657 -2.169 -1.016
H -0.601 3.259 1.581
C 0.019 2.422 1.288
F 1.518 3.966 0.410
C -2.221 -1.574 -0.212
C 1.444 2.755 1.029
H -2.231 -2.179 0.696
H 0.193 -3.148 -1.750
F 2.135 2.883 2.201
H -1.576 1.098 1.300
H 0.632 -3.182 -0.044
Si -0.484 -1.050 -0.657
H -0.991 -0.516 -3.022
C 1.338 -0.386 1.401
H 1.722 0.184 2.239
H -1.091 0.929 -2.018
H 1.887 -1.277 1.123
C -0.524 0.014 -2.190
C -0.507 1.199 1.145
H -2.873 -0.715 -0.050
C 0.218 -0.024 0.754
H 1.963 2.025 0.414
H 1.612 -2.266 -1.194